Electron affinities of radicals (computed, isolated molecules, 298.15 K, ±0.5 kcal/mol)

radical	anion	electron affinity (kcal/mol)
Cc1ccc(C[CH]C=O)cc1	Cc1ccc(C[CH-]C=O)cc1	45.0
[CH2]C(=O)C=CCC=O	[CH2-]C(=O)C=CCC=O	54.2
CC(=O)C=C[CH]C=O	CC(=O)C=C[CH-]C=O	61.9
N#CC1=N[N]C(C(F)(F)F)=C1	N#Cc1cc(C(F)(F)F)[n-]n1	104.7